Calculated geometry (isolated molecules, Å, at the energy minimum)

c1ncc2c3c(ccc2n1)CCCCC3, C13H14N2:

Rotational constants (GHz): 1.287, 0.449, 0.350

29
C13H14N2
C 0.2745 -2.3084 -3.6721
N -0.1327 -2.9060 -2.5827
H -1.6751 1.0564 1.8973
C 0.7764 2.1573 1.9263
H 0.5640 0.8275 -2.9201
H 0.0137 1.9271 -1.4274
C -0.7554 -2.7117 -0.2885
C 1.0834 2.0351 0.4378
C 0.3436 -0.2233 -2.7860
H 0.1949 1.0874 3.6776
H -1.0159 2.0796 -0.0342
C -0.3360 0.0913 -0.3806
H 0.4288 -2.9274 -4.5458
H 1.1456 0.1271 2.5607
H 1.6555 2.5556 2.4364
C -0.1123 -0.7146 -1.5362
H -0.9178 -3.7792 -0.2731
H 1.4134 3.0113 0.0781
H 1.9147 1.3435 0.2803
N 0.5367 -0.9853 -3.8379
C -0.9476 -1.9259 0.8154
C 0.3455 0.8694 2.6187
C -0.7424 -0.5248 0.7891
H -0.0174 2.9003 2.0541
H -1.2720 -2.3793 1.7434
H -1.3768 -0.4087 2.8061
C -0.3285 -2.1134 -1.4907
C -0.9449 0.2578 2.0596
C -0.1158 1.5813 -0.4057

N#C/C=C/CC=O, C5H5NO:

Rotational constants (GHz): 8.614, 1.133, 1.032

12
C5H5NO
H 0.0575 -1.8108 1.0214
C 0.9117 0.6282 0.1252
C 0.4407 2.0467 0.3370
C -1.4593 -2.3042 -0.4081
O -0.6640 2.4392 0.0601
C -0.4525 -1.4488 0.1390
C -0.1498 -0.2695 -0.4109
H -0.6918 0.0680 -1.2841
H 1.1940 2.7305 0.7646
N -2.2640 -3.0163 -0.8404
H 1.7567 0.6823 -0.5705
H 1.3208 0.2548 1.0666